**Calculated isomers (gas phase, 298.15 K)**

C7H7F3N2O3 (±3 kJ/mol):

isomer: ΔH relative to the lowest isomer listed (kJ/mol)
- CC(=O)N[C@H]1C(=O)NC(=O)[C@@H]1C(F)(F)F: 0
- OC[C@H]1O[C@@H](C(F)(F)F)Cc2onnc21: 352
- CC(=O)Nc1c(NO)coc1C(F)(F)F: 335
- NC(=O)c1cc(CO)[nH]c1OC(F)(F)F: 129

C6H8O2S2 (±1.9 kJ/mol):

- Cc1cscc1S(C)(=O)=O: 0
- COc1oc(SC)cc1S: 90

C11H19NO2 (±1 kJ/mol):

- CC(=O)N[C@H]1CCCC[C@@H]2CCO[C@@H]21: 0
- CC(=O)N[C@H]1CCCC[C@H]2CCO[C@@H]21: 5
- CC(=O)N[C@H]1CCCC[C@@H]2CCO[C@H]21: 8
- CC(=O)N[C@H]1CCCC[C@H]2CCO[C@H]21: 3

C5H5NO2S (±0.8 kJ/mol):

- N#CCC(=O)/C=C(\O)S: 0
- N#CCC(=O)/C=C(/O)S: 28

C4H3N3O2 (±1.7 kJ/mol):

- O=[N+]([O-])c1cnccn1: 139
- O=[N+]([O-])c1cccnn1: 216
- c1nnc2c(n1)OCO2: 0

C9H17NO (±2 kJ/mol):

- CC(C)(CC=O)N1CCCC1: 34
- CC[C@H]1CC[C@H]2CNCO[C@@H]12: 0
- CO[C@]12CCC[C@H]1CNCC2: 27
- C1CC[C@H]2OCNCC[C@@H]2C1: 1

C7H10N2OS (±2 kJ/mol):

- CC(=O)N[C@H]1CS[C@@H](C#N)C1: 0
- CNC(=O)[C@H](N)c1cccs1: 14
- NCC(=O)NCc1cccs1: 18
- CN(C)c1cscc1C(N)=O: 27
- CNc1ccc(SCO)cn1: 63
- CCOc1nccc(SC)n1: 34

C18H28N2O (±1.3 kJ/mol):

- CN(c1ccccc1)[C@H]1CCCC[C@@H]2CCC[C@]2(NO)C1: 17
- CN(c1ccccc1)[C@H]1CCCC[C@H]2CCC[C@@]2(NO)C1: 1
- CN(c1ccccc1)[C@H]1CCCC[C@H]2CCC[C@]2(NO)C1: 15
- CN(c1ccccc1)[C@H]1CCCC[C@@H]2CCC[C@@]2(NO)C1: 0